# Bonds broken and formed, calculated (gas phase, 298.15 K, bond dissociation enthalpies in kJ/mol, machine-learned potential, ±2 kJ/mol)

CN(Cc1ccccc1)C(=O)CCO + O (water) -> Oc1ccccc1 (phenol) + CN(C)C(=O)CCO; broken C-C in CN(Cc1ccccc1)C(=O)CCO 399.0, O-H in O (water) 496.4; formed C-O in Oc1ccccc1 (phenol) 465.9, C-H in CN(C)C(=O)CCO 386.2; ΔH 895.4 - 852.1 = 43.3 kJ/mol

CN(Cc1ccccc1)C(=O)CF + [H][H] (hydrogen) -> O=C(CF)NCc1ccccc1 + C (methane); broken N-C in CN(Cc1ccccc1)C(=O)CF 377.9, H-H in [H][H] (hydrogen) 435.4; formed N-H in O=C(CF)NCc1ccccc1 466.3, C-H in C (methane) 438.0; ΔH 813.3 - 904.3 = -91.0 kJ/mol